# Geometry and vibrations (calculated, isolated molecules, Å, at the energy minimum)

## CC[C@]1(S(=O)(=O)Nc2cccs2)CCc2c1nnn2/C=N/O, C12H15N5O3S2

37
CC[C@]1(S(=O)(=O)Nc2cccs2)CCc2c1nnn2/C=N/O C12H15N5O3S2
C 2.5557 2.1641 1.9441
C 2.8847 1.3367 0.7089
C 1.6329 0.8374 -0.0226
S 2.2028 -0.3773 -1.2370
O 2.9818 0.2976 -2.2281
O 2.7279 -1.4924 -0.5214
N 0.8322 -0.8105 -2.0418
C -0.1201 -1.7498 -1.6070
C -0.0125 -2.7570 -0.6929
C -1.2596 -3.4135 -0.4828
C -2.2717 -2.9072 -1.2417
S -1.7376 -1.5875 -2.2012
C 0.8139 1.9518 -0.7460
C -0.7063 1.6368 -0.6050
C -0.6695 0.6191 0.4765
C 0.5768 0.2083 0.8241
N 0.5084 -0.7340 1.8035
N -0.7452 -0.9341 2.0701
N -1.4905 -0.1155 1.2554
C -2.8769 -0.1919 1.3294
N -3.5713 0.5785 0.5957
O -4.9296 0.3335 0.8075
H 2.0228 1.5663 2.6816
H 1.9452 3.0348 1.7067
H 3.4763 2.5224 2.4008
H 3.4827 1.9141 0.0026
H 3.4784 0.4716 1.0052
H 0.9177 -0.6362 -3.0313
H 0.9063 -2.9979 -0.1847
H -1.3866 -4.2415 0.1969
H -3.2920 -3.2430 -1.3113
H 1.0343 2.8933 -0.2459
H 1.1245 2.0538 -1.7836
H -1.1338 1.2213 -1.5173
H -1.2864 2.5183 -0.3392
H -3.2661 -0.9289 2.0191
H -5.3497 0.9583 0.2126

Vibrational wavenumbers, cm⁻¹: 31, 36, 56, 67, 82, 95, 100, 127, 135, 143, 147, 182, 208, 235, 252, 259, 270, 293, 304, 310, 316, 351, 361, 372, 374, 409, 442, 498, 526, 553, 561, 569, 590, 605, 632, 661, 693, 723, 735, 744, 750, 800, 805, 848, 863, 870, 906, 909, 922, 936, 939, 958, 995, 1001, 1047, 1063, 1077, 1096, 1100, 1107, 1162, 1164, 1181, 1194, 1207, 1247, 1264, 1273, 1284, 1289, 1309, 1321, 1348, 1369, 1378, 1401, 1407, 1421, 1435, 1460, 1484, 1491, 1498, 1500, 1511, 1515, 1555, 1589, 1626, 1711, 3044, 3054, 3067, 3080, 3099, 3111, 3121, 3129, 3134, 3200, 3222, 3250, 3257, 3595, 3844
Zero-point energy: 735 kJ/mol
Entropy at 298.15 K (vibrations below 60 cm^-1 counted as 60): 623.6 J/(mol K)
Rotational constants (GHz): 0.384, 0.241, 0.190

## CC[C@]1(S(C)(=O)=O)CCC[C@H]2CC[C@H]21, C11H20O2S

34
CC[C@]1(S(C)(=O)=O)CCC[C@H]2CC[C@H]21 C11H20O2S
C -2.8066 1.0793 -0.8785
C -1.9327 0.5297 0.2427
C -0.3953 0.5529 0.0322
S 0.1099 2.2465 0.4245
C 1.8525 2.3788 0.1385
O -0.5159 3.1361 -0.5164
O -0.1026 2.4443 1.8326
C -0.0019 0.1852 -1.3997
C -0.3706 -1.2669 -1.7020
C 0.3987 -2.2052 -0.7801
C 0.1214 -1.9311 0.6975
C 1.3844 -2.1213 1.5672
C 1.7070 -0.6274 1.3399
C 0.1986 -0.4193 1.0520
H -2.5582 2.1112 -1.1081
H -3.8505 1.0375 -0.5701
H -2.7133 0.4908 -1.7907
H -2.1445 1.0581 1.1743
H -2.1981 -0.5136 0.4260
H 2.4010 1.7548 0.8339
H 2.0596 3.4300 0.3290
H 2.0842 2.1408 -0.8949
H 1.0780 0.2927 -1.5314
H -0.4795 0.8716 -2.0971
H -0.1355 -1.4892 -2.7435
H -1.4457 -1.4161 -1.5827
H 0.1679 -3.2483 -1.0030
H 1.4667 -2.0767 -0.9799
H -0.7843 -2.4453 1.0187
H 2.1115 -2.8576 1.2295
H 1.1318 -2.3115 2.6088
H 2.3259 -0.4929 0.4536
H 2.1341 -0.0663 2.1682
H -0.2980 -0.2513 2.0088

Vibrational wavenumbers, cm⁻¹: 42, 112, 132, 143, 184, 201, 220, 231, 246, 260, 274, 308, 323, 334, 358, 381, 396, 436, 492, 504, 533, 578, 643, 707, 761, 776, 801, 829, 841, 898, 910, 927, 944, 954, 966, 972, 983, 998, 1012, 1054, 1071, 1083, 1107, 1122, 1137, 1158, 1179, 1187, 1214, 1231, 1252, 1261, 1266, 1281, 1287, 1310, 1325, 1347, 1349, 1353, 1364, 1378, 1384, 1396, 1406, 1422, 1462, 1466, 1486, 1491, 1493, 1502, 1509, 1512, 1516, 1525, 3021, 3036, 3040, 3044, 3049, 3058, 3062, 3068, 3070, 3071, 3080, 3082, 3090, 3106, 3115, 3117, 3131, 3155, 3167, 3203
Zero-point energy: 791 kJ/mol
Entropy at 298.15 K (vibrations below 60 cm^-1 counted as 60): 478.9 J/(mol K)
Rotational constants (GHz): 0.908, 0.576, 0.457

## CC[C@]1(S(C)(=O)=O)CCC[C@@H]2CC[C@H]21, C11H20O2S

34
CC[C@]1(S(C)(=O)=O)CCC[C@@H]2CC[C@H]21 C11H20O2S
C -1.0049 0.3082 2.7130
C 0.2055 0.7028 1.8749
C 0.3224 0.0911 0.4680
S 0.4142 -1.7133 0.5704
C 1.5871 -2.0470 1.8569
O 0.9835 -2.2359 -0.6419
O -0.8560 -2.2186 1.0117
C 1.5983 0.6617 -0.2117
C 1.7392 0.5045 -1.7365
C 0.5018 0.9475 -2.5327
C -0.6658 0.2085 -1.9282
C -2.1772 0.4904 -2.0679
C -2.3074 0.0987 -0.5676
C -0.8257 0.5227 -0.4417
H -1.9298 0.4874 2.1681
H -1.0263 0.9072 3.6225
H -0.9967 -0.7425 2.9912
H 0.1726 1.7820 1.7064
H 1.1294 0.5205 2.4293
H 1.1972 -1.7264 2.8176
H 2.5375 -1.5736 1.6283
H 1.6973 -3.1291 1.8354
H 1.5878 1.7300 0.0254
H 2.4900 0.2560 0.2724
H 1.9440 -0.5387 -1.9688
H 2.6122 1.0831 -2.0437
H 0.6470 0.7279 -3.5915
H 0.3474 2.0270 -2.4358
H -0.5157 -0.8669 -2.0459
H -2.7392 -0.0873 -2.7971
H -2.3729 1.5542 -2.2108
H -3.0412 0.6241 0.0397
H -2.4298 -0.9747 -0.4500
H -0.8261 1.6185 -0.3594

Vibrational wavenumbers, cm⁻¹: 65, 103, 118, 134, 184, 210, 220, 227, 241, 262, 272, 300, 320, 340, 351, 374, 406, 450, 474, 500, 547, 566, 582, 640, 762, 776, 792, 822, 872, 876, 893, 921, 942, 964, 973, 978, 984, 1007, 1034, 1059, 1081, 1092, 1116, 1142, 1157, 1159, 1172, 1194, 1207, 1219, 1244, 1259, 1267, 1277, 1298, 1307, 1341, 1346, 1349, 1354, 1362, 1377, 1389, 1409, 1426, 1430, 1460, 1462, 1481, 1492, 1495, 1500, 1504, 1505, 1512, 1517, 2974, 3014, 3017, 3029, 3050, 3052, 3053, 3062, 3063, 3063, 3069, 3079, 3080, 3117, 3125, 3126, 3143, 3150, 3165, 3183
Zero-point energy: 790 kJ/mol
Entropy at 298.15 K (vibrations below 60 cm^-1 counted as 60): 480.6 J/(mol K)
Rotational constants (GHz): 0.860, 0.597, 0.524